## Computed conformers (isolated molecules, atoms numbered as in the SMILES, hydrogens last, from a machine-learned potential, ±0.4 kJ/mol)

### CON1CCC(C(C)=O)CC1

conformer: shape, energy above the lowest (kJ/mol)
1: C1-O2-N3-C4 -122°; C5-C6-C7-C8 -59°; O2 on N3 equatorial; C7 on C6 equatorial, 0.00
2: C1-O2-N3-C4 -125°; C5-C6-C7-C8 48°; O2 on N3 equatorial; C7 on C6 axial, 2.45
3: C1-O2-N3-C4 132°; C5-C6-C7-C8 -172°, 26.01
4: C1-O2-N3-C4 59°; C5-C6-C7-C8 72°; O2 on N3 equatorial; C7 on C6 axial, 26.04
5: C1-O2-N3-C4 123°; C5-C6-C7-C8 68°, 26.36

### CON1CCC(C(C)C)CC1

1: C1-O2-N3-C4 -120°; C5-C6-C7-C8 -180°; O2 on N3 axial; C7 on C6 axial, 0.00
2: C1-O2-N3-C4 -121°; C5-C6-C7-C8 74°; O2 on N3 axial; C7 on C6 axial, 12.96
3: C1-O2-N3-C4 137°; C5-C6-C7-C8 -61°, 12.98
4: C1-O2-N3-C4 119°; C5-C6-C7-C8 -179°, 15.52
5: C1-O2-N3-C4 139°; C5-C6-C7-C8 -67°, 16.82

### CON1CCC(CO)CC1

1: C1-O2-N3-C4 121°; C5-C6-C7-O8 62°; C6-C7-O8-H21 -179°; O2 on N3 equatorial; C7 on C6 equatorial, 0.00
2: C1-O2-N3-C4 123°; C5-C6-C7-O8 178°; C6-C7-O8-H21 -65°; O2 on N3 equatorial; C7 on C6 equatorial, 0.72
3: C1-O2-N3-C4 122°; C5-C6-C7-O8 -64°; C6-C7-O8-H21 68°; O2 on N3 equatorial; C7 on C6 equatorial, 2.71
4: C1-O2-N3-C4 -121°; C5-C6-C7-O8 61°; C6-C7-O8-H21 -178°; O2 on N3 equatorial; C7 on C6 axial, 6.52
5: C1-O2-N3-C4 -125°; C5-C6-C7-O8 -67°; C6-C7-O8-H21 73°; O2 on N3 equatorial; C7 on C6 axial, 16.71

### CON1CCC(Cc2ccccc2)CC1

1: C1-O2-N3-C4 120°; C5-C6-C7-C8 -174°; C6-C7-C8-C9 75°; O2 on N3 axial; C7 on C6 equatorial, 0.00
2: C1-O2-N3-C4 -118°; C5-C6-C7-C8 179°; C6-C7-C8-C9 107°; O2 on N3 equatorial; C7 on C6 axial, 0.88
3: C1-O2-N3-C4 121°; C5-C6-C7-C8 62°; C6-C7-C8-C9 90°; O2 on N3 axial; C7 on C6 equatorial, 4.27
4: C1-O2-N3-C4 122°; C5-C6-C7-C8 62°; C6-C7-C8-C9 72°; O2 on N3 axial; C7 on C6 axial, 7.25
5: C1-O2-N3-C4 131°; C5-C6-C7-C8 71°; C6-C7-C8-C9 -89°; O2 on N3 equatorial; C7 on C6 axial, 16.29

### CON1CCC(Cl)CC1

1: C1-O2-N3-C4 121°; O2 on N3 equatorial; Cl7 on C6 equatorial, 0.00
2: C1-O2-N3-C4 -121°; O2 on N3 equatorial; Cl7 on C6 axial, 0.67
3: C1-O2-N3-C4 -61°; O2 on N3 equatorial; Cl7 on C6 axial, 21.50
4: C1-O2-N3-C4 -62°; O2 on N3 equatorial; Cl7 on C6 equatorial, 23.20
5: C1-O2-N3-C4 -110°, 28.32

### CON1CCC(N(C)C)CC1

1: C1-O2-N3-C4 121°; C5-C6-N7-C8 -180°; O2 on N3 equatorial; N7 on C6 equatorial, 0.00
2: C1-O2-N3-C4 122°; C5-C6-N7-C8 71°; O2 on N3 equatorial; N7 on C6 equatorial, 1.26
3: C1-O2-N3-C4 -121°; C5-C6-N7-C8 -180°; O2 on N3 axial; N7 on C6 equatorial, 5.72
4: C1-O2-N3-C4 -121°; C5-C6-N7-C8 -71°; O2 on N3 axial; N7 on C6 equatorial, 5.93
5: C1-O2-N3-C4 -131°; C5-C6-N7-C8 -71°; O2 on N3 axial; N7 on C6 equatorial, 6.07